Tautomeric equilibria (calculated, isolated molecules, 298.15 K, machine-learned potential, ±0.5 kcal/mol):

tautomer A: tautomer B; ΔH (A to B) (kcal/mol); ΔG (A to B) (kcal/mol); B at equilibrium (%)
O=[N+]([O-])c1sc(S)nc1C(F)F: O=[N+]([O-])C1SC(=S)N=C1C(F)F; 9.9; 10.0; <1
O=[N+]([O-])c1sc(S)nc1C(F)F: O=[N+]([O-])c1sc(=S)[nH]c1C(F)F; -3.0; -2.4; 98
O=[N+]([O-])c1sc(S)nc1C(F)F: [O-][N+](O)=C1SC(=S)N=C1C(F)F; 14.2; 14.5; <1